## Conformers, calculated (gas phase, atoms numbered as in the SMILES, hydrogens last, machine-learned potential, ±0.4 kJ/mol)

### C=C[C@H](N/C=C/c1ccc(N)cc1)S(C)(=O)=O

conformer: shape | energy above the lowest (kJ/mol)
1: C1-C2-C3-N4 -18°; C2-C3-N4-C5 -62°; C3-N4-C5-C6 -140°; C5-C6-C7-C8 -159°; C9-C10-N11-H27 -27° | 0.0
2: C1-C2-C3-N4 -160°; C2-C3-N4-C5 72°; C3-N4-C5-C6 -10°; C5-C6-C7-C8 -160°; C9-C10-N11-H27 -27°; hydrogen bond N4-H···O17 2.22 Å | 0.5
3: C1-C2-C3-N4 -134°; C2-C3-N4-C5 74°; C3-N4-C5-C6 10°; C5-C6-C7-C8 -24°; C9-C10-N11-H27 -156° | 1.3
4: C1-C2-C3-N4 -144°; C2-C3-N4-C5 62°; C3-N4-C5-C6 141°; C5-C6-C7-C8 -15°; C9-C10-N11-H27 -156° | 2.5

### C=C[C@H](N/C=C/c1ccc(OC)cc1)C(C)C

1: C1-C2-C3-N4 -115°; C2-C3-N4-C5 61°; C3-N4-C5-C6 -150°; C5-C6-C7-C8 170°; C9-C10-O11-C12 0° | 0.0
2: C1-C2-C3-N4 -130°; C2-C3-N4-C5 63°; C3-N4-C5-C6 146°; C5-C6-C7-C8 -10°; C9-C10-O11-C12 -179° | 1.7
3: C1-C2-C3-N4 19°; C2-C3-N4-C5 155°; C3-N4-C5-C6 10°; C5-C6-C7-C8 154°; C9-C10-O11-C12 180° | 2.0
4: C1-C2-C3-N4 -116°; C2-C3-N4-C5 -66°; C3-N4-C5-C6 142°; C5-C6-C7-C8 -21°; C9-C10-O11-C12 0° | 2.1
5: C1-C2-C3-N4 -116°; C2-C3-N4-C5 71°; C3-N4-C5-C6 -145°; C5-C6-C7-C8 -160°; C9-C10-O11-C12 179° | 2.3

### C=C[C@H](N/C=C/c1ccc(OC)cc1)NC(C)=O

1: C1-C2-C3-N4 -14°; C2-C3-N4-C5 -73°; C3-N4-C5-C6 -136°; C5-C6-C7-C8 -164°; C9-C10-O11-C12 0° | 0.0
2: C1-C2-C3-N4 -15°; C2-C3-N4-C5 -74°; C3-N4-C5-C6 -135°; C5-C6-C7-C8 22°; C9-C10-O11-C12 0° | 0.7
3: C1-C2-C3-N4 -123°; C2-C3-N4-C5 160°; C3-N4-C5-C6 10°; C5-C6-C7-C8 163°; C9-C10-O11-C12 0° | 2.8
4: C1-C2-C3-N4 -124°; C2-C3-N4-C5 160°; C3-N4-C5-C6 11°; C5-C6-C7-C8 161°; C9-C10-O11-C12 -180° | 3.4
5: C1-C2-C3-N4 -119°; C2-C3-N4-C5 173°; C3-N4-C5-C6 135°; C5-C6-C7-C8 -24°; C9-C10-O11-C12 1°; hydrogen bond N4-H···O18 2.27 Å | 6.8

### C=C[C@H](N/C=C\c1ccc(OC)cc1)NC(C)=O

1: C1-C2-C3-N4 -9°; C2-C3-N4-C5 174°; C3-N4-C5-C6 150°; C5-C6-C7-C8 -142°; C9-C10-O11-C12 -179° | 0.0
2: C1-C2-C3-N4 -133°; C2-C3-N4-C5 165°; C3-N4-C5-C6 -155°; C5-C6-C7-C8 148°; C9-C10-O11-C12 0° | 6.4
3: C1-C2-C3-N4 129°; C2-C3-N4-C5 159°; C3-N4-C5-C6 -161°; C5-C6-C7-C8 -30°; C9-C10-O11-C12 -179° | 7.7
4: C1-C2-C3-N4 14°; C2-C3-N4-C5 74°; C3-N4-C5-C6 153°; C5-C6-C7-C8 34°; C9-C10-O11-C12 -179° | 8.2
5: C1-C2-C3-N4 12°; C2-C3-N4-C5 173°; C3-N4-C5-C6 -151°; C5-C6-C7-C8 -134°; C9-C10-O11-C12 -179° | 12.2

### C=C[C@H](N/C=C/c1ccc(OC)cc1)P(C)C

1: C1-C2-C3-N4 -129°; C2-C3-N4-C5 67°; C3-N4-C5-C6 15°; C5-C6-C7-C8 -163°; C9-C10-O11-C12 -179° | 0.0
2: C1-C2-C3-N4 8°; C2-C3-N4-C5 70°; C3-N4-C5-C6 -153°; C5-C6-C7-C8 -167°; C9-C10-O11-C12 0° | 1.3
3: C1-C2-C3-N4 -124°; C2-C3-N4-C5 62°; C3-N4-C5-C6 -146°; C5-C6-C7-C8 13°; C9-C10-O11-C12 179° | 1.5
4: C1-C2-C3-N4 14°; C2-C3-N4-C5 75°; C3-N4-C5-C6 147°; C5-C6-C7-C8 -14°; C9-C10-O11-C12 -180° | 4.4
5: C1-C2-C3-N4 -6°; C2-C3-N4-C5 125°; C3-N4-C5-C6 15°; C5-C6-C7-C8 -160°; C9-C10-O11-C12 180° | 4.5

### C=C[C@H](N/C=C\c1ccc(OC)cc1)[Si](C)(C)C

1: C1-C2-C3-N4 10°; C2-C3-N4-C5 68°; C3-N4-C5-C6 -157°; C5-C6-C7-C8 147°; C9-C10-O11-C12 1° | 0.0
2: C1-C2-C3-N4 -137°; C2-C3-N4-C5 67°; C3-N4-C5-C6 155°; C5-C6-C7-C8 33°; C9-C10-O11-C12 178° | 2.7
3: C1-C2-C3-N4 15°; C2-C3-N4-C5 76°; C3-N4-C5-C6 154°; C5-C6-C7-C8 -147°; C9-C10-O11-C12 -180° | 2.8
4: C1-C2-C3-N4 10°; C2-C3-N4-C5 109°; C3-N4-C5-C6 155°; C5-C6-C7-C8 -145°; C9-C10-O11-C12 0° | 5.9
5: C1-C2-C3-N4 17°; C2-C3-N4-C5 74°; C3-N4-C5-C6 150°; C5-C6-C7-C8 -47°; C9-C10-O11-C12 180° | 7.2